**Reaction energies (calculated, gas phase, 298.15 K, from a machine-learned potential, ±0.7 kcal/mol)**

{"reaction": "C#CC1CCC(=O)C(CC)C1 + C → C#C + CCC1CC(C)CCC1=O", "type": "exchange of groups with methane", "reaction_enthalpy_kcal_per_mol": 6.5, "delta_g_kcal_per_mol": 6.5}
{"reaction": "C=C(C)CC(N)(C#N)OC + O → C=C(C)CC(N)(OC)C(N)=O", "type": "addition of water to the C≡N bond", "reaction_enthalpy_kcal_per_mol": -22.0, "delta_g_kcal_per_mol": -9.9}